## Calculated reaction enthalpies from bond strengths (isolated molecules, 298.15 K, bond dissociation enthalpies in kJ/mol, ±2 kJ/mol)

CN(C)c1cc(C=O)nc(N(C)C)c1 + [H][H] -> CNC + CN(C)c1ccnc(C=O)c1
Broken: N-C in CN(C)c1cc(C=O)nc(N(C)C)c1 403.4, H-H in [H][H] 435.4
Formed: N-H in CNC 392.6, C-H in CN(C)c1ccnc(C=O)c1 450.8
ΔH = 838.8 - 843.4 = -4.6 kJ/mol

FC(F)(F)c1nnon1 + Br -> Brc1nnon1 + FC(F)F
Broken: C-C in FC(F)(F)c1nnon1 465.8, Br-H in Br 364.7
Formed: C-Br in Brc1nnon1 359.2, C-H in FC(F)F 446.1
ΔH = 830.5 - 805.3 = 25.2 kJ/mol

C=C(C)CC(CN)P(C)C + N -> CN + C=CCC(CN)P(C)C
Broken: C-C in C=C(C)CC(CN)P(C)C 416.4, N-H in N 448.6
Formed: C-N in CN 352.4, C-H in C=CCC(CN)P(C)C 454.2
ΔH = 865.0 - 806.6 = 58.4 kJ/mol

OC(Br)CCl + O -> OC(Cl)C(O)Br + [H][H]
Broken: C-H in OC(Br)CCl 402.6, O-H in O 496.4
Formed: C-O in OC(Cl)C(O)Br 396.3, H-H in [H][H] 435.4
ΔH = 899.0 - 831.7 = 67.3 kJ/mol

CC(=O)COC(=O)C(O)C=O + [H][H] -> CC(=O)COC(=O)CO + C=O
Broken: C-C in CC(=O)COC(=O)C(O)C=O 279.8, H-H in [H][H] 435.4
Formed: C-H in CC(=O)COC(=O)CO 354.9, C-H in C=O 368.5
ΔH = 715.2 - 723.4 = -8.2 kJ/mol